Reaction energies, calculated (isolated molecules, 298.15 K, machine-learned potential, ±0.7 kcal/mol):

reaction: type | reaction enthalpy (kcal/mol)
CC (ethane) + N#CCN(OC=O)C(=O)O = CC(=O)ON(CC#N)C(=O)O + C (methane): reverse of the exchange of groups with methane | -11.3
CC(=O)ONCC#N + O=C(O)O = CC(=O)ON(CC#N)C(=O)O + O (water): reverse of the hydrolysis of the C(=O)-N bond | 2.0
N#CCN(OC(=O)CCl)C(=O)O + Cl (hydrogen chloride) = CC(=O)ON(CC#N)C(=O)O + ClCl (chlorine): reverse of the chlorination of a saturated carbon | 21.5
COC(=O)N(CC#N)OC(C)=O + O (water) = CC(=O)ON(CC#N)C(=O)O + CO (methanol): reverse of the esterification with methanol | 5.1
CC(=O)ON(C(=O)O)C(Cl)C#N + Cl (hydrogen chloride) = CC(=O)ON(CC#N)C(=O)O + ClCl (chlorine): reverse of the chlorination of a saturated carbon | 24.2
CC(=O)ON(CC(N)=O)C(=O)O = CC(=O)ON(CC#N)C(=O)O + O (water): reverse of the addition of water to the C≡N bond | 24.2
CNC(=O)N(CC#N)OC(C)=O + O (water) = CC(=O)ON(CC#N)C(=O)O + CN (methylamine): reverse of the condensation of the acid with methylamine | 9.7
COC(=O)N(CF)OC(C)=O + O (water) = CC(=O)ON(CF)C(=O)O + CO (methanol): reverse of the esterification with methanol | 5.0
CC(=O)ONCF + O=C(O)O = CC(=O)ON(CF)C(=O)O + O (water): reverse of the hydrolysis of the C(=O)-N bond | 2.3
CC(=O)ON(C(=O)O)C(F)Cl + Cl (hydrogen chloride) = CC(=O)ON(CF)C(=O)O + ClCl (chlorine): reverse of the chlorination of a saturated carbon | 27.0
O=C(CCl)ON(CF)C(=O)O + Cl (hydrogen chloride) = CC(=O)ON(CF)C(=O)O + ClCl (chlorine): reverse of the chlorination of a saturated carbon | 21.7
CNC(=O)N(CF)OC(C)=O + O (water) = CC(=O)ON(CF)C(=O)O + CN (methylamine): reverse of the condensation of the acid with methylamine | 8.6
CC (ethane) + O=CON(CF)C(=O)O = CC(=O)ON(CF)C(=O)O + C (methane): reverse of the exchange of groups with methane | -11.0
CC(C)(CCl)N(C(=O)O)C(=O)O + Cl (hydrogen chloride) = CC(C)(C)N(C(=O)O)C(=O)O + ClCl (chlorine): reverse of the chlorination of a saturated carbon | 28.2
COC(=O)N(C(=O)O)C(C)(C)C + O (water) = CC(C)(C)N(C(=O)O)C(=O)O + CO (methanol): reverse of the esterification with methanol | 5.1
CNC(=O)N(C(=O)O)C(C)(C)C + O (water) = CC(C)(C)N(C(=O)O)C(=O)O + CN (methylamine): reverse of the condensation of the acid with methylamine | 9.3
CC(C)(C)NC(=O)O + O=C(O)O = CC(C)(C)N(C(=O)O)C(=O)O + O (water): reverse of the hydrolysis of the C(=O)-N bond | 10.2
CC (ethane) + CC(C)N(C(=O)O)C(=O)O = CC(C)(C)N(C(=O)O)C(=O)O + C (methane): reverse of the exchange of groups with methane | 3.5
CC(C)(C)N(C(=O)O)c1ccc(F)cc1Cl + Cl (hydrogen chloride) = CC(C)(C)N(C(=O)O)c1ccc(F)cc1 + ClCl (chlorine): reverse of the chlorination of the aromatic ring | 28.8
CNC(=O)N(c1ccc(F)cc1)C(C)(C)C + O (water) = CC(C)(C)N(C(=O)O)c1ccc(F)cc1 + CN (methylamine): reverse of the condensation of the acid with methylamine | 5.3
CC(C)(C)N(C(=O)O)c1ccc(F)cc1[N+](=O)[O-] + O (water) = CC(C)(C)N(C(=O)O)c1ccc(F)cc1 + O[N+](=O)[O-] (nitric acid): reverse of the nitration of the aromatic ring with nitric acid | 25.1
CC (ethane) + CC(C)N(C(=O)O)c1ccc(F)cc1 = CC(C)(C)N(C(=O)O)c1ccc(F)cc1 + C (methane): reverse of the exchange of groups with methane | -2.6
COC(=O)N(c1ccc(F)cc1)C(C)(C)C + O (water) = CC(C)(C)N(C(=O)O)c1ccc(F)cc1 + CO (methanol): reverse of the esterification with methanol | 4.2
CC(C)(C)Nc1ccc(F)cc1 + O=C(O)O = CC(C)(C)N(C(=O)O)c1ccc(F)cc1 + O (water): reverse of the hydrolysis of the C(=O)-N bond | -3.9
CC(C)(C)N(C(=O)O)c1ccc(F)c([N+](=O)[O-])c1 + O (water) = CC(C)(C)N(C(=O)O)c1ccc(F)cc1 + O[N+](=O)[O-] (nitric acid): reverse of the nitration of the aromatic ring with nitric acid | 22.7
CC(C)(C)N(C(=O)O)c1ccc(F)c(Cl)c1 + Cl (hydrogen chloride) = CC(C)(C)N(C(=O)O)c1ccc(F)cc1 + ClCl (chlorine): reverse of the chlorination of the aromatic ring | 26.4
CNC(=O)N(OC(F)(F)F)C(C)(C)C + O (water) = CC(C)(C)N(OC(F)(F)F)C(=O)O + CN (methylamine): reverse of the condensation of the acid with methylamine | 9.6
CC(C)(C)NOC(F)(F)F + O=C(O)O = CC(C)(C)N(OC(F)(F)F)C(=O)O + O (water): reverse of the hydrolysis of the C(=O)-N bond | 5.1
CC(C)(CCl)N(OC(F)(F)F)C(=O)O + Cl (hydrogen chloride) = CC(C)(C)N(OC(F)(F)F)C(=O)O + ClCl (chlorine): reverse of the chlorination of a saturated carbon | 26.7
CC (ethane) + CC(C)N(OC(F)(F)F)C(=O)O = CC(C)(C)N(OC(F)(F)F)C(=O)O + C (methane): reverse of the exchange of groups with methane | -2.2
COC(=O)N(OC(F)(F)F)C(C)(C)C + O (water) = CC(C)(C)N(OC(F)(F)F)C(=O)O + CO (methanol): reverse of the esterification with methanol | 5.0
CC (ethane) + CC(C)N(S)C(=O)O = CC(C)(C)N(S)C(=O)O + C (methane): reverse of the exchange of groups with methane | -1.3
CC(C)(CCl)N(S)C(=O)O + Cl (hydrogen chloride) = CC(C)(C)N(S)C(=O)O + ClCl (chlorine): reverse of the chlorination of a saturated carbon | 29.9
COC(=O)N(S)C(C)(C)C + O (water) = CC(C)(C)N(S)C(=O)O + CO (methanol): reverse of the esterification with methanol | 4.9
CC(C)(C)NS + O=C(O)O = CC(C)(C)N(S)C(=O)O + O (water): reverse of the hydrolysis of the C(=O)-N bond | 1.8
CNC(=O)N(S)C(C)(C)C + O (water) = CC(C)(C)N(S)C(=O)O + CN (methylamine): reverse of the condensation of the acid with methylamine | 8.6
CC (ethane) + CC(C)N([SiH3])C(=O)O = CC(C)(C)N([SiH3])C(=O)O + C (methane): reverse of the exchange of groups with methane | -1.0
CC(C)(C)N[SiH3] + O=C(O)O = CC(C)(C)N([SiH3])C(=O)O + O (water): reverse of the hydrolysis of the C(=O)-N bond | -3.1
CNC(=O)N([SiH3])C(C)(C)C + O (water) = CC(C)(C)N([SiH3])C(=O)O + CN (methylamine): reverse of the condensation of the acid with methylamine | 2.8
COC(=O)N([SiH3])C(C)(C)C + O (water) = CC(C)(C)N([SiH3])C(=O)O + CO (methanol): reverse of the esterification with methanol | 4.9
CC(C)(CCl)N([SiH3])C(=O)O + Cl (hydrogen chloride) = CC(C)(C)N([SiH3])C(=O)O + ClCl (chlorine): reverse of the chlorination of a saturated carbon | 29.3
CNC(=O)N(CCl)C(C)C + O (water) = CC(C)N(CCl)C(=O)O + CN (methylamine): reverse of the condensation of the acid with methylamine | 6.0
CC(CCl)N(CCl)C(=O)O + Cl (hydrogen chloride) = CC(C)N(CCl)C(=O)O + ClCl (chlorine): reverse of the chlorination of a saturated carbon | 28.8
COC(=O)N(CCl)C(C)C + O (water) = CC(C)N(CCl)C(=O)O + CO (methanol): reverse of the esterification with methanol | 4.5
CC(C)(Cl)N(CCl)C(=O)O + Cl (hydrogen chloride) = CC(C)N(CCl)C(=O)O + ClCl (chlorine): reverse of the chlorination of a saturated carbon | 26.7
CC(C)N(CO)C(=O)O + Cl (hydrogen chloride) = CC(C)N(CCl)C(=O)O + O (water): reverse of the exchange of chlorine for hydroxyl | -1.3
CC(C)NCCl + O=C(O)O = CC(C)N(CCl)C(=O)O + O (water): reverse of the hydrolysis of the C(=O)-N bond | -4.0
CC (ethane) + CCN(CCl)C(=O)O = CC(C)N(CCl)C(=O)O + C (methane): reverse of the exchange of groups with methane | -4.2